# Isomers of C8H12O2S (computed, isolated molecules, 298.15 K, machine-learned potential, ±0.5 kcal/mol)

isomer: ΔH relative to the lowest isomer listed (kcal/mol)
CSCC(=O)/C=C\CC(C)=O: 0.0
C=C(C)COC(=O)/C=C/SC: 2.5
C=CC/C=C/C(=O)OCSC: 9.5
CS/C=C/C(=O)OCC1CC1: 12.5
CSCOC(=O)/C=C/C1CC1: 13.0
C/C=C/C=C/C=C/S(C)(=O)=O: 22.1
C=CCCC(=O)/C=C/[S@](C)=O: 31.6
CC(=O)CC=C=CC[S@](C)=O: 38.4
C[S@](=O)/C=C/C=C/C=C/CO: 39.7
C=C(C)CC=C=CS(C)(=O)=O: 41.5
CO\C=C/C=C/C=C/[S@](C)=O: 46.2
CS(=O)(=O)C=C=CC1CCC1: 49.2